(YF3)2 clusters (±0.5 kcal/mol), calculated

| isomer | shape | neighbours per atom | relative energy (kcal/mol) |
| --- | --- | --- | --- |
| A | long | 2.0 | 0 |
| B | long | 2.2 | 5 |
| C | long | 2.5 | 18 |
| D | compact | 2.0 | 275 |
| E | long | 1.8 | 287 |
| F | long | 1.8 | 300 |

Isomer A (Å):
8
Y2F6
F       0.807      0.616     -2.590
F      -1.165     -0.096      3.583
F      -1.615      2.584     -1.274
Y      -0.314      1.109     -1.033
Y      -0.026     -0.582      2.037
F      -1.061     -0.596      0.112
F       0.728      1.118      0.889
F       1.275     -2.054      2.297

Neighbours:
F: 4 with 1 Y, 2 with 2 Y
Y: 2 with 4 F

Isomer B (Å):
Y -0.857 -3.662 -1.174
F -1.446 -2.095 0.383
F -2.053 -5.142 -0.612
Y -1.715 -0.583 -1.079
F -2.261 1.337 -1.016
F 0.858 -4.472 -1.763
F 0.055 -1.458 -1.685
F -2.402 -2.283 -2.144

Neighbours:
F: 3 with 2 Y, 3 with 1 Y
Y: 1 with 5 F, 1 with 4 F

Isomer C (Å):
Y (-0.90, -1.04, -0.42); F (0.64, -0.42, -1.89); F (-2.33, -2.41, -0.56); F (2.57, 2.28, 0.01); Y (1.14, 0.92, -0.18); F (-0.94, 1.13, -0.92); F (-0.41, 0.29, 1.29); F (1.19, -1.24, 0.32)

Neighbours:
F: 4 with 2 Y, 2 with 1 Y
Y: 2 with 5 F